One bond to hydrogen stretched or pressed, computed positions (Å) and forces (eV/Å, ±0.009). Atoms in the order of the SMILES, hydrogens last

molecule	bond	relaxed length (Å)	length (Å)	force on H, away from its neighbour (eV/Å)	energy above the relaxed shape (eV)
O=C[C@H](/C=C/c1ccc(C(F)(F)F)cc1)CCl	C7–H22	1.082	1.189	-2.767	0.165

O=C[C@H](/C=C/c1ccc(C(F)(F)F)cc1)CCl

27
positions, forces
O 0.869 0.407 4.959 -0.007 -0.002 0.002
C 0.058 0.199 4.092 0.022 0.016 -0.007
C -0.336 1.216 3.035 -0.010 0.006 0.011
C 0.079 0.680 1.697 0.017 -0.006 0.004
C -0.779 0.232 0.776 0.010 0.005 0.022
C -0.421 -0.317 -0.537 -0.122 0.042 0.037
C -1.413 -0.434 -1.513 -2.380 0.719 0.542
C -1.119 -0.924 -2.779 -0.150 0.023 -0.012
C 0.177 -1.316 -3.078 0.031 0.011 0.053
C 0.526 -1.807 -4.449 -0.009 0.014 -0.045
F -0.547 -2.245 -5.116 -0.003 0.002 0.001
F 1.408 -2.812 -4.408 0.015 -0.008 0.009
F 1.080 -0.838 -5.194 -0.005 -0.016 0.013
C 1.178 -1.220 -2.113 0.006 -0.002 -0.003
C 0.879 -0.729 -0.854 0.004 -0.014 -0.030
C 0.290 2.562 3.353 -0.021 -0.004 -0.017
Cl -0.293 3.809 2.220 -0.004 0.000 0.001
H -0.442 -0.780 3.999 -0.013 -0.015 0.001
H -1.427 1.297 3.059 0.006 -0.001 -0.007
H 1.148 0.664 1.508 -0.007 0.003 0.005
H -1.842 0.303 0.980 0.001 -0.002 -0.008
H -2.525 -0.099 -1.257 2.589 -0.776 -0.591
H -1.896 -1.006 -3.525 0.019 -0.001 0.009
H 2.183 -1.543 -2.345 -0.007 0.002 -0.003
H 1.659 -0.681 -0.108 -0.004 0.002 0.001
H 0.033 2.886 4.356 -0.001 0.002 0.008
H 1.371 2.523 3.265 0.020 -0.002 0.003